Bonds broken and formed (calculated, gas phase, 298.15 K, bond dissociation enthalpies in kJ/mol, machine-learned potential, ±2 kJ/mol)

CP(C)c1ccc(F)[nH]1 + N (ammonia) -> Nc1ccc(F)[nH]1 + CPC: ΔH 57 kJ/mol
  broken: C-P in CP(C)c1ccc(F)[nH]1 399, N-H in N (ammonia) 449
  formed: C-N in Nc1ccc(F)[nH]1 456, P-H in CPC 335

O=C(C=CCCl)CCO + [H][H] (hydrogen) -> C=CC(=O)CCO + CCl (chloromethane): ΔH -29 kJ/mol
  broken: C-C in O=C(C=CCCl)CCO 416, H-H in [H][H] (hydrogen) 435
  formed: C-H in C=CC(=O)CCO 465, C-H in CCl (chloromethane) 415

COC(=O)CCOS(C)(=O)=O + CCl (chloromethane) -> COS(C)(=O)=O (methyl methanesulfonate) + COC(=O)CCCl: ΔH 11 kJ/mol
  broken: O-C in COC(=O)CCOS(C)(=O)=O 374, C-Cl in CCl (chloromethane) 350
  formed: O-C in COS(C)(=O)=O (methyl methanesulfonate) 360, C-Cl in COC(=O)CCCl 353

NC(O)C=CC=O + O (water) -> NC(O)C=CC(=O)O + [H][H] (hydrogen): ΔH -15 kJ/mol
  broken: C-H in NC(O)C=CC=O 381, O-H in O (water) 496
  formed: C-O in NC(O)C=CC(=O)O 457, H-H in [H][H] (hydrogen) 435